Bond dissociation enthalpy by substituent, computed (gas phase, 298.15 K, from a machine-learned potential, ±2 kJ/mol)

substituent,molecule,product,bond dissociation enthalpy (kJ/mol)
formyl,CSCC#CCC=O,CS[CH]C#CCC=O + [H],351
methoxy,COCC#CCSC,COCC#C[CH]SC + [H],350
bromo,CSCC#CCBr,CS[CH]C#CCBr + [H],340
vinyl,C=CCC#CCSC,C=CCC#C[CH]SC + [H],352
mercapto,CSCC#CCS,CS[CH]C#CCS + [H],343

substituent	molecule	product	bond dissociation enthalpy (kJ/mol)
H	(2-furyl)benzene, c1ccc(-c2ccco2)cc1	[c]1cccc(-c2ccco2)c1 + [H]	471
propynyl	CC#Cc1cccc(-c2ccco2)c1	CC#Cc1c[c]cc(-c2ccco2)c1 + [H]	472
aminomethyl	NCc1cccc(-c2ccco2)c1	NCc1c[c]cc(-c2ccco2)c1 + [H]	471
fluoro	Fc1cccc(-c2ccco2)c1	Fc1c[c]cc(-c2ccco2)c1 + [H]	473
4-pyridyl	c1cc(-c2ccncc2)cc(-c2ccco2)c1	[c]1cc(-c2ccncc2)cc(-c2ccco2)c1 + [H]	473